# Reaction enthalpies from bond strengths (computed, isolated molecules, 298.15 K, bond dissociation enthalpies in kJ/mol, ±2 kJ/mol)

CSCOC(=O)CBr + C -> CC(=O)CBr + CSCO
Broken: C-O in CSCOC(=O)CBr 397.0, C-H in C 438.0
Formed: C-C in CC(=O)CBr 350.9, O-H in CSCO 437.5
ΔH = 835.0 - 788.4 = 46.6 kJ/mol